**Enthalpies of isomers of C8H18NOP (computed, isolated molecules, 298.15 K, machine-learned potential, ±0.5 kcal/mol)**

| isomer | ΔH relative to the lowest isomer listed (kcal/mol) |
| --- | --- |
| CC(C)CN(C=O)CP(C)C | 0.0 |
| CC(=O)C[C@@H](CN)CP(C)C | 4.5 |
| CC(C)COC(=N)CP(C)C | 5.1 |
| CN[C@@H]1COCC[C@H]1P(C)C | 19.5 |
| CN(C)[C@@H]1C[C@@H](P(C)C)CO1 | 20.7 |
| CO[C@@]1(P(C)C)CCCNC1 | 21.3 |
| CCO[C@@]1(P(C)C)CCNC1 | 22.2 |
| CN(C)[C@@H](CC=O)CP(C)C | 23.2 |
| COC[P@@](C)[C@@H]1CCCNC1 | 25.1 |
| CN(/C=C/P(C)C)CCCO | 26.3 |
| COC[P@@](CCN)C1CCC1 | 45.0 |
| CP(C)[C@@H](CC(C)(C)C)N=O | 49.7 |